## Electron affinities of radicals, calculated (isolated molecules, 298.15 K, machine-learned potential, ±0.02 eV)

| radical | anion | electron affinity (eV) |
| --- | --- | --- |
| [CH2]C(=O)CNS(=O)(=O)c1cccc(S)c1 | [CH2-]C(=O)CNS(=O)(=O)c1cccc(S)c1 | 2.925 |
| CC(=O)[CH]NS(=O)(=O)c1cccc(S)c1 | CC(=O)[CH-]NS(=O)(=O)c1cccc(S)c1 | 2.335 |
| CC(=O)C[N]S(=O)(=O)c1cccc(S)c1 | CC(=O)C[N-]S(=O)(=O)c1cccc(S)c1 | 3.637 |
| CC(=O)CNS(=O)(=O)c1cccc([S])c1 | CC(=O)CNS(=O)(=O)c1cccc([S-])c1 | 3.096 |
| [C]#Cc1nc(CC)cs1 | [C-]#Cc1nc(CC)cs1 | 3.497 |
| O=C(C[N+](=O)[O-])OC[S] | O=C(C[N+](=O)[O-])OC[S-] | 2.964 |
| C=CC1C[C](C(N)=O)CO1 | C=CC1C[C-](C(N)=O)CO1 | 1.594 |
| C=CC1CC(C([NH])=O)CO1 | C=CC1CC(C([NH-])=O)CO1 | 3.064 |
| C=CCOC(=O)[C](N)N(C)C | C=CCOC(=O)[C-](N)N(C)C | 0.995 |
| C=CCOC(=O)C([NH])N(C)C | C=CCOC(=O)C([NH-])N(C)C | 1.600 |
| [C]#CCCc1cccc(C(C)C)c1 | [C-]#CCCc1cccc(C(C)C)c1 | 3.111 |
| [NH]Cc1cccc(C(=O)NCC(N)=O)c1 | [NH-]Cc1cccc(C(=O)NCC(N)=O)c1 | 1.459 |
| NCc1cccc(C(=O)[N]CC(N)=O)c1 | NCc1cccc(C(=O)[N-]CC(N)=O)c1 | 3.505 |
| NCc1cccc(C(=O)N[CH]C(N)=O)c1 | NCc1cccc(C(=O)N[CH-]C(N)=O)c1 | 1.748 |
| [NH]C(=O)CNC(=O)c1cccc(CN)c1 | [NH-]C(=O)CNC(=O)c1cccc(CN)c1 | 3.529 |
| CC[CH]S(=O)(=O)NCCN | CC[CH-]S(=O)(=O)NCCN | 2.017 |
| CCCS(=O)(=O)[N]CCN | CCCS(=O)(=O)[N-]CCN | 3.101 |
| COCC[CH]C(=O)O | COCC[CH-]C(=O)O | 1.797 |
| COCCCC([O])=O | COCCCC(=O)[O-] | 3.422 |
| CC#CC1CC[C]1C(N)=O | CC#CC1CC[C-]1C(N)=O | 1.443 |
| CC#CC1CCC1C([NH])=O | CC#CC1CCC1C([NH-])=O | 2.959 |